Calculated conformers (isolated molecules, atoms numbered as in the SMILES, hydrogens last, ±0.1 kcal/mol):

C1CO[C@@H]([C@H]2CO2)C1:

| conformer | shape | relative energy (kcal/mol) |
| --- | --- | --- |
| 1 | O3-C4-C5-C6 -15° | 0.00 |
| 2 | O3-C4-C5-C6 -18° | 0.03 |
| 3 | O3-C4-C5-C6 -152° | 1.41 |
| 4 | O3-C4-C5-C6 100° | 1.44 |
| 5 | O3-C4-C5-C6 -153° | 1.50 |

C#CC/C=N/OC(=O)CC=O:

| conformer | shape | relative energy (kcal/mol) |
| --- | --- | --- |
| 1 | C2-C3-C4-N5 126°; C4-N5-O6-C7 -172°; N5-O6-C7-O8 3°; O6-C7-C9-C10 -131°; C7-C9-C10-O11 143° | 0.00 |
| 2 | C2-C3-C4-N5 -127°; C4-N5-O6-C7 -177°; N5-O6-C7-O8 2°; O6-C7-C9-C10 -138°; C7-C9-C10-O11 141° | 0.03 |
| 3 | C2-C3-C4-N5 125°; C4-N5-O6-C7 -173°; N5-O6-C7-O8 180°; O6-C7-C9-C10 72°; C7-C9-C10-O11 5° | 0.06 |
| 4 | C2-C3-C4-N5 126°; C4-N5-O6-C7 179°; N5-O6-C7-O8 1°; O6-C7-C9-C10 -170°; C7-C9-C10-O11 140° | 0.20 |

C#CC/C=N\OC(=O)CC=O:

| conformer | shape | relative energy (kcal/mol) |
| --- | --- | --- |
| 1 | C2-C3-C4-N5 -179°; C4-N5-O6-C7 173°; N5-O6-C7-O8 179°; O6-C7-C9-C10 -71°; C7-C9-C10-O11 -6° | 0.00 |
| 2 | C2-C3-C4-N5 180°; C4-N5-O6-C7 179°; N5-O6-C7-O8 179°; O6-C7-C9-C10 179°; C7-C9-C10-O11 135° | 0.32 |
| 3 | C2-C3-C4-N5 180°; C4-N5-O6-C7 -180°; N5-O6-C7-O8 1°; O6-C7-C9-C10 -138°; C7-C9-C10-O11 143° | 0.84 |

C=C[C@@H](COC)OC(=O)CC(F)F:

| conformer | shape | relative energy (kcal/mol) |
| --- | --- | --- |
| 1 | C1-C2-C3-C4 -116°; C2-C3-C4-O5 179°; C3-C4-O5-C6 79°; C2-C3-O7-C8 142°; C3-O7-C8-O9 -8° | 0.00 |
| 2 | C1-C2-C3-C4 115°; C2-C3-C4-O5 175°; C3-C4-O5-C6 78°; C2-C3-O7-C8 139°; C3-O7-C8-O9 -6° | 0.07 |
| 3 | C1-C2-C3-C4 117°; C2-C3-C4-O5 54°; C3-C4-O5-C6 178°; C2-C3-O7-C8 156°; C3-O7-C8-O9 0° | 0.50 |
| 4 | C1-C2-C3-C4 -122°; C2-C3-C4-O5 -63°; C3-C4-O5-C6 -179°; C2-C3-O7-C8 153°; C3-O7-C8-O9 1° | 0.81 |
| 5 | C1-C2-C3-C4 117°; C2-C3-C4-O5 -67°; C3-C4-O5-C6 -178°; C2-C3-O7-C8 152°; C3-O7-C8-O9 1° | 1.05 |

CC(=O)c1ccc2cccc(F)c2n1:

| conformer | shape | relative energy (kcal/mol) |
| --- | --- | --- |
| 1 | C1-C2-C4-C5 -179° | 0.00 |
| 2 | C1-C2-C4-C5 14° | 6.99 |

CC(=O)C[Si](C)(C)C:

| conformer | shape | relative energy (kcal/mol) |
| --- | --- | --- |
| 1 | C1-C2-C4-Si5 99°; C2-C4-Si5-C6 -55° | 0.00 |
| 2 | C1-C2-C4-Si5 -179°; C2-C4-Si5-C6 -61° | 2.02 |